# Bond lengths and angles (calculated, isolated molecules, atoms numbered as in the SMILES, hydrogens last)

## Nc1ccc([C@@H](Cl)COc2ccccc2)cc1

bond: length (Å)
- N1-C2: 1.394
- C2:C3: 1.394
- C3:C4: 1.389
- C4:C5: 1.390
- C5-C6: 1.496
- C6-Cl7: 1.802
- C6-C8: 1.518
- C8-O9: 1.413
- O9-C10: 1.363
- C10:C11: 1.396
- C11:C12: 1.384
- C12:C13: 1.394
- C13:C14: 1.386
- C14:C15: 1.395
- C5:C16: 1.395
- C16:C17: 1.384
- C17:C2: 1.398
- C15:C10: 1.391

angle: value (degrees)
- N1-C2-C3: 120.8
- N1-C2-C17: 120.5
- C3-C2-C17: 118.7
- C2-C3-C4: 120.3
- C3-C4-C5: 121.1
- C4-C5-C6: 120.2
- C4-C5-C16: 118.4
- C6-C5-C16: 121.3
- C5-C6-Cl7: 111.4
- C5-C6-C8: 113.6
- Cl7-C6-C8: 106.3
- C6-C8-O9: 106.1
- C8-O9-C10: 117.2
- O9-C10-C11: 115.6

## Nc1ccc(C[C@@H](Cl)[C@@H]2CO2)cc1

bond: length (Å)
- N1-C2: 1.398
- C2:C3: 1.396
- C3:C4: 1.388
- C4:C5: 1.394
- C5-C6: 1.503
- C6-C7: 1.528
- C7-Cl8: 1.795
- C7-C9: 1.500
- C9-C10: 1.457
- C10-O11: 1.436
- C5:C12: 1.395
- C12:C13: 1.388
- C13:C2: 1.396
- O11-C9: 1.429

angle: value (degrees)
- N1-C2-C3: 120.7
- N1-C2-C13: 120.6
- C3-C2-C13: 118.6
- C2-C3-C4: 120.5
- C3-C4-C5: 121.3
- C4-C5-C6: 121.5
- C4-C5-C12: 117.9
- C6-C5-C12: 120.6
- C5-C6-C7: 114.6
- C6-C7-Cl8: 111.2
- C6-C7-C9: 113.0
- Cl8-C7-C9: 107.6
- C7-C9-C10: 120.8
- C7-C9-O11: 113.8

## Nc1ccc(CC(Cl)Cl)cc1

bond: length (Å)
- N1-C2: 1.396
- C2:C3: 1.396
- C3:C4: 1.387
- C4:C5: 1.394
- C5-C6: 1.503
- C6-C7: 1.520
- C7-Cl8: 1.775
- C7-Cl9: 1.778
- C5:C10: 1.393
- C10:C11: 1.388
- C11:C2: 1.396

angle: value (degrees)
- N1-C2-C3: 120.6
- N1-C2-C11: 120.6
- C3-C2-C11: 118.6
- C2-C3-C4: 120.3
- C3-C4-C5: 121.3
- C4-C5-C6: 120.4
- C4-C5-C10: 118.0
- C6-C5-C10: 121.6
- C5-C6-C7: 112.1
- C6-C7-Cl8: 111.4
- C6-C7-Cl9: 110.4
- Cl8-C7-Cl9: 109.8
- C5-C10-C11: 121.2
- C10-C11-C2: 120.5

## Nc1ccc(C[C@@H](S)Cl)cc1

bond: length (Å)
- N1-C2: 1.396
- C2:C3: 1.396
- C3:C4: 1.387
- C4:C5: 1.395
- C5-C6: 1.502
- C6-C7: 1.531
- C7-S8: 1.796
- C7-Cl9: 1.800
- C5:C10: 1.395
- C10:C11: 1.388
- C11:C2: 1.395

angle: value (degrees)
- N1-C2-C3: 120.6
- N1-C2-C11: 120.7
- C3-C2-C11: 118.6
- C2-C3-C4: 120.6
- C3-C4-C5: 121.2
- C4-C5-C6: 121.4
- C4-C5-C10: 117.8
- C6-C5-C10: 120.8
- C5-C6-C7: 115.4
- C6-C7-S8: 114.9
- C6-C7-Cl9: 110.2
- S8-C7-Cl9: 112.0
- C5-C10-C11: 121.4
- C10-C11-C2: 120.3

## Nc1ccc(C[C@@H]([SiH3])Cl)cc1

bond: length (Å)
- N1-C2: 1.396
- C2:C3: 1.397
- C3:C4: 1.387
- C4:C5: 1.395
- C5-C6: 1.504
- C6-C7: 1.528
- C7-Si8: 1.889
- C7-Cl9: 1.806
- C5:C10: 1.393
- C10:C11: 1.388
- C11:C2: 1.395

angle: value (degrees)
- N1-C2-C3: 120.6
- N1-C2-C11: 120.7
- C3-C2-C11: 118.6
- C2-C3-C4: 120.4
- C3-C4-C5: 121.3
- C4-C5-C6: 120.9
- C4-C5-C10: 117.8
- C6-C5-C10: 121.3
- C5-C6-C7: 110.9
- C6-C7-Si8: 115.3
- C6-C7-Cl9: 109.1
- Si8-C7-Cl9: 106.7
- C5-C10-C11: 121.4
- C10-C11-C2: 120.4

## O=C(O)[C@@H](Cl)CC(F)F

bond: length (Å)
- O1=C2: 1.202
- C2-O3: 1.338
- C2-C4: 1.516
- C4-Cl5: 1.787
- C4-C6: 1.515
- C6-C7: 1.508
- C7-F8: 1.365
- C7-F9: 1.356

angle: value (degrees)
- O1-C2-O3: 124.0
- O1-C2-C4: 124.3
- O3-C2-C4: 111.7
- C2-C4-Cl5: 107.3
- C2-C4-C6: 112.6
- Cl5-C4-C6: 109.5
- C4-C6-C7: 112.6
- C6-C7-F8: 109.7
- C6-C7-F9: 109.0
- F8-C7-F9: 107.1